## Isomers (computed, isolated molecules, 298.15 K, ±2 kJ/mol)

### C10H15NO

isomer: enthalpy above the lowest of these (kJ/mol)
CC(C)(C)c1ncccc1CO: 25.6
CC(C)(C)c1cccnc1CO: 14.2
COc1ncccc1C(C)(C)C: 8.6
CC(C)(C)c1cc(CO)ccn1: 0.0

### C7H10N2O2S

CC[C@H](C)c1sncc1[N+](=O)[O-]: 238.9
C[C@H](c1cnccn1)S(C)(=O)=O: 17.5
CCc1nccc(S(C)(=O)=O)n1: 11.9
COC(=O)c1nc(N(C)C)cs1: 0.0